Computed geometry (isolated molecules, Å, at the energy minimum)

**C1CC[C@@H]2[C@@H](C1)CS[C@H]1CCOCC[C@H]21, C13H22OS**

37
C13H22OS
H -1.44 -0.73 2.21
C -0.53 -0.68 -0.34
H 3.74 1.80 2.21
C -3.09 -0.75 -1.80
H -1.86 1.00 -0.25
H 1.74 3.01 1.44
C -3.03 -0.76 -0.27
H -0.61 -1.75 -0.09
C -1.73 0.20 1.70
C 3.29 -0.38 0.50
H -3.25 0.28 -2.13
H -2.69 0.51 2.11
H -3.94 -0.31 0.14
H 3.81 -1.33 0.51
C 0.61 1.32 0.72
C -1.80 0.00 0.20
H -0.56 0.47 -2.16
H -1.83 -1.18 -3.50
C 2.03 -0.48 -0.39
H -1.71 -2.35 -2.20
C 2.78 1.28 2.12
C 1.93 1.99 1.08
H 0.21 1.85 -0.15
H -3.94 -1.34 -2.15
C -0.55 -0.58 -1.86
H 2.51 2.11 0.16
C -1.80 -1.28 -2.42
C 0.74 -0.17 0.37
S -0.55 1.53 2.11
O 3.01 -0.09 1.85
H 0.34 -1.03 -2.30
H 3.99 0.37 0.10
H -2.99 -1.79 0.10
H 0.80 -0.70 1.32
H 2.28 1.30 3.09
H 2.12 0.17 -1.26
H 1.96 -1.50 -0.78

Rotational constants (GHz): 0.949, 0.398, 0.312

**C1CC[C@@H]2[C@H](C1)CSC[C@@H]1CCCC[C@H]12, C14H24S**

39
C14H24S
C -3.02 0.56 -0.07
C 0.29 -1.88 -1.67
S -0.45 -2.73 -0.26
H 0.03 1.07 2.33
H -0.51 -1.67 -2.38
C 0.88 0.01 0.04
H 0.91 0.13 -2.11
H -0.59 1.54 -0.06
H 4.60 -0.21 -1.30
H -4.19 1.30 1.57
C 3.57 0.14 -1.23
H -3.50 -0.28 1.86
C -3.29 0.70 1.42
C 1.85 1.18 0.23
H 3.96 1.64 0.28
H -2.00 2.37 1.80
C -0.81 0.59 1.83
C 2.61 -1.01 -1.47
H 2.78 -1.44 -2.46
H 1.66 1.66 1.19
C 1.13 -0.63 -1.34
H 3.44 0.89 -2.01
C -0.55 0.51 0.32
H -0.86 -0.43 2.23
H -2.94 1.56 -0.52
H -3.86 0.06 -0.57
C -1.72 -0.20 -0.37
H 3.54 0.05 0.92
H 1.12 -0.75 0.78
H -1.56 -0.14 -1.45
H -2.28 1.37 3.21
H 2.81 -1.81 -0.75
C -2.10 1.34 2.13
C 3.31 0.77 0.13
C -1.91 -1.68 -0.01
H 0.93 -2.64 -2.13
H -2.73 -2.08 -0.61
H -2.18 -1.80 1.03
H 1.63 1.94 -0.54

Rotational constants (GHz): 0.831, 0.424, 0.319

**C1CC[C@@H]2N[C@@H]3CC[C@@H]3[C@@H]2C1, C10H17N**

28
C10H17N
C 0.12 2.22 1.19
H 0.04 -1.36 -3.43
H 2.24 1.75 1.23
H -1.23 -2.82 -1.92
H 2.38 0.34 -0.94
C 1.17 -0.03 0.69
H 0.16 2.55 0.15
N 1.40 0.15 -0.75
H 0.21 3.11 1.82
H -1.24 1.17 2.48
C -1.20 1.51 1.44
H -0.49 0.08 -2.56
C 0.95 -1.08 -1.39
C -0.18 -0.95 -2.45
H -2.04 2.20 1.30
H -2.30 -0.18 0.65
H -1.32 0.69 -0.52
H -0.37 -1.18 1.68
H -2.09 -1.39 -1.34
C -0.21 -0.69 0.72
C -1.34 0.32 0.51
H 1.31 1.04 2.53
C -1.11 -1.81 -1.55
H 0.24 -2.70 -0.00
H 1.77 -1.73 -1.70
C 1.28 1.28 1.46
H 1.89 -0.75 1.12
C -0.06 -1.74 -0.41

Rotational constants (GHz): 2.085, 0.949, 0.808

**C1CC[C@@H]2N[C@@H]3CC[C@@H]3[C@H]2C1, C10H17N**

28
C10H17N
C -2.71 1.13 0.26
H 0.45 -0.71 -2.30
C -1.70 1.86 1.19
C 0.75 -1.39 -1.49
C 1.66 0.54 0.59
C 2.23 -1.21 -1.16
H -3.76 1.26 0.49
C -2.06 -0.22 0.65
H -2.66 -0.80 1.36
H 2.36 0.92 -1.40
H 2.52 -1.96 -0.41
H -0.02 1.02 -0.63
H 0.55 -2.41 -1.83
C -0.07 -1.06 -0.26
H 2.84 -1.41 -2.04
H -2.14 2.13 2.14
C 0.20 0.36 0.22
H -2.54 1.34 -0.79
H 3.59 0.25 -0.34
H -0.52 0.25 2.26
H 1.90 -0.12 1.43
H -1.91 -1.99 -0.42
N -1.53 -1.05 -0.44
H 0.23 -1.74 0.55
C 2.54 0.18 -0.61
H -1.19 2.73 0.78
H 1.86 1.56 0.92
C -0.87 0.56 1.28

Rotational constants (GHz): 2.247, 0.856, 0.688

**C1CC[C@@H]2N[C@@H]3CC[C@H]3[C@@H]2C1, C10H17N**

28
C10H17N
H -1.84 -0.79 -2.59
N -1.09 1.35 0.98
C -1.10 0.88 -1.44
H -0.78 -2.48 -1.08
C -0.95 -0.16 -2.54
H -1.94 1.50 1.51
H 1.72 2.16 1.79
C -1.30 0.27 -0.05
H -1.94 1.55 -1.63
H 1.15 -0.40 -2.19
H -0.42 0.14 2.60
H -0.69 -1.52 1.05
C 0.80 -0.01 0.89
C 0.06 -1.78 -0.93
H 1.19 0.67 0.12
C 0.26 -1.03 -2.24
H 0.93 -2.39 -0.69
H 2.93 -0.06 1.68
C -0.02 0.82 1.82
H 0.43 -1.75 -3.05
C -0.27 -0.89 0.26
H 1.32 1.65 3.46
H 1.71 -0.77 2.76
H -0.85 0.33 -3.50
C 1.89 -0.02 1.99
C 1.30 1.37 2.41
H -2.31 -0.13 0.02
H -0.21 1.51 -1.41

Rotational constants (GHz): 2.103, 0.872, 0.720

**C1CC[C@@H]2N[C@@H]3CC[C@H]3[C@H]2C1, C10H17N**

28
C10H17N
H 0.72 -1.23 -2.30
H -1.29 -1.80 0.50
H -0.63 3.50 -1.46
C -0.33 -1.34 0.75
H 1.07 1.33 1.29
C 0.11 0.22 -0.97
H -1.60 2.64 0.59
C -0.02 1.35 1.23
H -0.09 1.41 -2.77
C -0.53 0.15 0.44
H 0.94 2.81 -1.08
H -0.13 3.50 0.99
C -0.51 2.60 0.50
H -1.57 1.23 -1.84
H -1.60 0.31 0.32
C 0.57 -3.21 0.36
H -0.33 -3.77 0.11
C -0.14 2.65 -0.99
C 0.33 -2.39 1.69
H 1.28 -2.06 2.11
H 1.61 -1.43 -0.09
N 0.09 -1.17 -1.52
H 1.17 0.49 -0.80
H 1.45 -3.84 0.30
H -0.28 -2.84 2.46
H -0.40 1.34 2.25
C -0.49 1.36 -1.76
C 0.61 -1.82 -0.31

Rotational constants (GHz): 2.416, 0.796, 0.642